Tautomers, computed (gas phase, 298.15 K, ±0.011 to 0.03 eV)

tautomer A: tautomer B, ΔH (A to B) (eV), ΔG (A to B) (eV), B at equilibrium (%)
CC(C)(C)CC(N)=O: CC(C)(C)C=C(N)O, 1.097, 1.115, <1
CC(C)(C)CC(N)=O: CC(C)(C)CC(=N)O, 0.486, 0.514, <1
CS(=O)(=O)CC(N)=O: CS(=O)(=O)C=C(N)O, 0.564, 0.588, <1
CS(=O)(=O)CC(N)=O: CS(=O)(=O)CC(=N)O, 0.553, 0.568, <1
C[Si](C)(C)CC(N)=O: C[Si](C)(C)C=C(N)O, 0.956, 0.953, <1
C[Si](C)(C)CC(N)=O: C[Si](C)(C)CC(=N)O, 0.502, 0.518, <1
NC(=O)CBr: NC(O)=CBr, 0.993, 1.006, <1
NC(=O)CBr: N=C(O)CBr, 0.525, 0.545, <1
NC(=O)CC(F)F: NC(O)=CC(F)F, 0.906, 0.927, <1
NC(=O)CC(F)F: N=C(O)CC(F)F, 0.519, 0.538, <1
NC(=O)CC1CO1: NC(O)=CC1CO1, 0.843, 0.867, <1
NC(=O)CC1CO1: N=C(O)CC1CO1, 0.553, 0.559, <1
NC(=O)C[N+](=O)[O-]: N=C(O)C[N+](=O)[O-], 0.577, 0.601, <1
NC(=O)C[N+](=O)[O-]: NC(O)=C[N+](=O)[O-], 0.338, 0.385, <1
NC(=O)C[N+](=O)[O-]: N=C(O)C=[N+]([O-])O, 0.834, 0.872, <1
NC(=O)C[N+](=O)[O-]: NC(=O)C=[N+]([O-])O, 0.260, 0.287, <1
NC(=O)Cc1ccc(C(F)(F)F)cc1: N=C(O)Cc1ccc(C(F)(F)F)cc1, 0.476, 0.497, <1
NC(=O)Cc1ccc(C(F)(F)F)cc1: NC(O)=Cc1ccc(C(F)(F)F)cc1, 0.824, 0.849, <1